Calculated reaction enthalpies from bond strengths (gas phase, 298.15 K, bond dissociation enthalpies in kJ/mol, from a machine-learned potential, ±3 kJ/mol)

CC(c1ncno1)C1CC(Cl)(Cl)CC1CO + C -> CC1CC(Cl)(Cl)CC1CO + CCc1ncno1
Broken: C-C in CC(c1ncno1)C1CC(Cl)(Cl)CC1CO 321.9, C-H in C 438.0
Formed: C-C in CC1CC(Cl)(Cl)CC1CO 366.9, C-H in CCc1ncno1 372.5
ΔH = 759.9 - 739.4 = 20.5 kJ/mol